Proton affinities of N#CCCCP(=O)(O)O, calculated (gas phase, 298.15 K, from a machine-learned potential, ±2 kJ/mol)

ion formed: atom; proton affinity (kJ/mol)
N#CCCCP(O)(O)=[OH+]: O; 886
[NH+]#CCCCP(=O)(O)O: N; 831
N#CCCCP(=O)(O)[OH2+]: O; 771